Bond dissociation enthalpies, computed (gas phase, 298.15 K, ±0.5 kcal/mol)

C1CCC2NC2SC1

bond: radicals formed; bond dissociation enthalpy (kcal/mol)
C-H: C1CC[C]2NC2SC1 + [H]; 101.5
C-H: [CH]1CCSC2NC2C1 + [H]; 98.2
C-H: C1CCC2N[C]2SC1 + [H]; 97.9
C-H: [CH]1CCC2NC2SC1 + [H]; 97.0
C-H: [CH]1CCCSC2NC12 + [H]; 96.3
C-H: [CH]1CCCC2NC2S1 + [H]; 95.9
N-H: C1CCC2[N]C2SC1 + [H]; 94.7

C1CCC2NCCC2C1

C-H: [CH]1CCC2NCCC2C1 + [H]; 99.4
C-H: [CH]1CCC2CCNC2C1 + [H]; 99.2
C-H: [CH]1CCCC2CCNC12 + [H]; 98.9
C-H: [CH]1CCCC2NCCC12 + [H]; 98.6
C-H: [CH]1CNC2CCCCC12 + [H]; 97.6
C-H: C1CCC2NCC[C]2C1 + [H]; 95.6
N-H: C1CCC2[N]CCC2C1 + [H]; 91.4
C-H: [CH]1CC2CCCCC2N1 + [H]; 90.2
C-H: C1CCC2CCN[C]2C1 + [H]; 89.8

C1CCC2NNCC2C1

C-H: [CH]1CCC2NNCC2C1 + [H]; 96.1
C-H: [CH]1CCC2CNNC2C1 + [H]; 96.1
C-H: [CH]1CCCC2CNNC12 + [H]; 95.8
C-H: [CH]1CCCC2NNCC12 + [H]; 95.6
C-H: C1CCC2NNC[C]2C1 + [H]; 93.3
C-H: [CH]1NNC2CCCCC12 + [H]; 92.4
C-H: C1CCC2CNN[C]2C1 + [H]; 90.8
N-H: C1CCC2[N]NCC2C1 + [H]; 73.5
N-H: C1CCC2N[N]CC2C1 + [H]; 73.4